# Vibrations (calculated, gas phase, harmonic)

## C#C[C@H]1C=C[C@@H](c2ccc(OC)cc2)C=C1, C15H14O

Harmonic vibrations (cm^-1): 18, 27, 66, 103, 107, 146, 195, 200, 231, 268, 322, 346, 355, 418, 433, 437, 508, 526, 567, 567, 579, 608, 644, 647, 651, 701, 735, 755, 803, 822, 848, 867, 890, 922, 943, 960, 982, 994, 998, 1018, 1030, 1039, 1084, 1113, 1127, 1183, 1184, 1195, 1213, 1219, 1224, 1252, 1291, 1297, 1336, 1338, 1356, 1362, 1398, 1438, 1455, 1479, 1506, 1518, 1551, 1630, 1662, 1688, 1733, 2168, 3002, 3010, 3020, 3088, 3157, 3159, 3160, 3169, 3172, 3182, 3184, 3204, 3219, 3463
Zero-point energy: 6.661 eV
Entropy at 298.15 K (vibrations below 60 cm^-1 counted as 60): 497.6 J/(mol K)
Rotational constants (GHz): 1.257, 0.262, 0.236

## C#C[C@H]1C=C[C@H](c2ccc(OC)cc2)C=C1, C15H14O

Harmonic vibrations (cm^-1): 22, 24, 59, 94, 100, 137, 187, 204, 241, 269, 320, 352, 355, 420, 444, 463, 470, 524, 549, 553, 578, 638, 643, 655, 657, 688, 733, 762, 804, 823, 845, 863, 890, 925, 944, 955, 977, 988, 999, 1022, 1031, 1044, 1083, 1115, 1126, 1183, 1183, 1194, 1213, 1219, 1225, 1254, 1291, 1298, 1330, 1337, 1354, 1361, 1397, 1439, 1455, 1479, 1506, 1518, 1551, 1630, 1662, 1686, 1732, 2170, 2993, 3006, 3021, 3088, 3158, 3160, 3160, 3170, 3175, 3183, 3184, 3204, 3218, 3464
Zero-point energy: 6.659 eV
Entropy at 298.15 K (vibrations below 60 cm^-1 counted as 60): 499.1 J/(mol K)
Rotational constants (GHz): 2.166, 0.210, 0.207

## C#C[C@H]1C=C[C@H](c2ccc([N+](=O)[O-])cc2)C=C1, C14H11NO2

Harmonic vibrations (cm^-1): 17, 23, 50, 58, 96, 117, 181, 185, 241, 298, 318, 345, 404, 417, 448, 469, 522, 530, 536, 578, 604, 637, 648, 661, 677, 706, 733, 752, 777, 850, 854, 871, 872, 892, 925, 955, 983, 990, 996, 1000, 1023, 1035, 1044, 1116, 1119, 1134, 1185, 1196, 1218, 1226, 1263, 1298, 1332, 1337, 1353, 1354, 1386, 1398, 1438, 1450, 1531, 1584, 1647, 1655, 1688, 1734, 2172, 2995, 3011, 3162, 3162, 3184, 3185, 3186, 3187, 3234, 3234, 3462
Zero-point energy: 5.836 eV
Entropy at 298.15 K (vibrations below 60 cm^-1 counted as 60): 505.4 J/(mol K)
Rotational constants (GHz): 1.798, 0.186, 0.180

## C#C[C@H]1C=C[C@@H](c2ccccc2)C=C1, C14H12

Harmonic vibrations (cm^-1): 19, 29, 97, 119, 148, 228, 270, 288, 355, 389, 410, 489, 510, 563, 564, 581, 627, 642, 644, 653, 710, 722, 746, 776, 859, 864, 892, 922, 928, 957, 988, 994, 998, 1006, 1019, 1020, 1039, 1051, 1100, 1113, 1172, 1185, 1199, 1217, 1223, 1261, 1296, 1334, 1339, 1356, 1367, 1398, 1440, 1488, 1530, 1633, 1650, 1688, 1734, 2169, 2999, 3008, 3160, 3161, 3168, 3171, 3183, 3184, 3185, 3195, 3206, 3462
Zero-point energy: 5.771 eV
Entropy at 298.15 K (vibrations below 60 cm^-1 counted as 60): 447.3 J/(mol K)
Rotational constants (GHz): 1.487, 0.425, 0.377

## C#C[C@H]1C=C[C@H](c2ccccc2)C=C1, C14H12

Harmonic vibrations (cm^-1): 24, 26, 77, 108, 150, 226, 273, 288, 372, 396, 410, 468, 523, 544, 558, 578, 626, 642, 656, 668, 710, 713, 749, 780, 858, 860, 890, 925, 927, 954, 987, 988, 999, 1005, 1019, 1023, 1043, 1051, 1099, 1116, 1172, 1184, 1198, 1218, 1224, 1262, 1298, 1330, 1339, 1355, 1366, 1397, 1440, 1488, 1530, 1633, 1651, 1687, 1732, 2171, 2994, 3008, 3160, 3161, 3170, 3173, 3183, 3185, 3186, 3195, 3207, 3464
Zero-point energy: 5.770 eV
Entropy at 298.15 K (vibrations below 60 cm^-1 counted as 60): 449.3 J/(mol K)
Rotational constants (GHz): 2.355, 0.338, 0.332